Bond strengths of COC(=O)CC(C)(C)C(F)(F)F (calculated, isolated molecules, 298.15 K, machine-learned potential, ±0.5 kcal/mol)

bond  radicals formed                                   bond dissociation enthalpy (kcal/mol)
C-C   [CH2]C(=O)OC + C[C](C)C(F)(F)F                    83.8
C-O   methyl radical, [CH3] + CC(C)(CC([O])=O)C(F)(F)F  88.1
C-C   COC(=O)C[C](C)C(F)(F)F + methyl radical, [CH3]    89.6
C-C   CO[C]=O + [CH2]C(C)(C)C(F)(F)F                    93.5
C-H   COC(=O)[CH]C(C)(C)C(F)(F)F + hydrogen atom, [H]   95.4
C-C   COC(=O)C[C](C)C + F[C](F)F                        97.4
C-H   [CH2]OC(=O)CC(C)(C)C(F)(F)F + hydrogen atom, [H]  99.6
C-O   methoxy radical, C[O] + CC(C)(C[C]=O)C(F)(F)F     100.4
C-H   [CH2]C(C)(CC(=O)OC)C(F)(F)F + hydrogen atom, [H]  103.3
C-F   COC(=O)CC(C)(C)[C](F)F + fluorine atom, [F]       127.9